Proton affinities of CC(C)S (calculated, gas phase, 298.15 K, ±1.6 kJ/mol)

| ion formed | atom | proton affinity (kJ/mol) |
| --- | --- | --- |
| CC(C)[SH2+] | S | 803.7 |